## Calculated tautomeric equilibria (gas phase, 298.15 K, ±1.5 to 4 kJ/mol)

| tautomer A | tautomer B | ΔH (A to B) (kJ/mol) | ΔG (A to B) (kJ/mol) |
| --- | --- | --- | --- |
| C=CC1CNC(=O)C1 | C=CC1C=C(O)NC1 | 110.8 | 111.2 |
| C=CC1CNC(=O)C1 | C=CC1CN=C(O)C1 | 47.7 | 48.2 |
| CCOC(=O)C(O)C(C)=O | C=C(O)C(O)C(=O)OCC | 42.6 | 45.5 |
| CCOC(=O)C(O)C(C)=O | C=C(O)C(=O)C(O)OCC | 90.9 | 93.6 |
| CCOC(=O)C(O)C(C)=O | CCOC(=O)C(=O)C(C)O | 22.3 | 23.0 |
| CCOC(=O)C(O)C(C)=O | C=C(O)C(O)=C(O)OCC | 133.5 | 137.9 |
| CC(=O)CC(C[SiH3])OC(C)=O | C=C(O)CC(C[SiH3])OC(=C)O | 162.7 | 168.2 |
| CC(=O)CC(C[SiH3])OC(C)=O | C=C(O)CC(C[SiH3])OC(C)=O | 43.9 | 50.2 |
| CC(=O)CC(C[SiH3])OC(C)=O | C=C(O)OC(C[SiH3])CC(C)=O | 106.7 | 114.5 |
| CC(=O)CC(C[SiH3])OC(C)=O | CC(=O)OC(C=C(C)O)C[SiH3] | 22.3 | 28.3 |
| Cc1nc(CC23CCCCC2CCc2nocc23)ccc1Cl | C=C1NC(CC23CCCCC2CCc2nocc23)=CC=C1Cl | 90.5 | 91.9 |
| Cc1nc(CC23CCCCC2CCc2nocc23)ccc1Cl | CC1=C(Cl)C=CC(=CC23CCCCC2CCc2nocc23)N1 | 94.4 | 90.8 |
| CC(=O)c1ccc(C=O)[nH]1 | CC(=O)C1=NC(=CO)C=C1 | 73.8 | 74.5 |
| CC(=O)c1ccc(C=O)[nH]1 | CC(O)=C1C=CC(C=O)=N1 | 70.6 | 72.6 |
| CC(=O)c1ccc(C=O)[nH]1 | CC(=O)C1=CCC(C=O)=N1 | 94.9 | 93.5 |
| CC(=O)c1ccc(C=O)[nH]1 | CC(=O)C1=NC(C=O)C=C1 | 110.2 | 107.6 |
| COC(CC(N)=O)=NCc1ccc(C)cc1 | COC(=CC(N)=O)NCc1ccc(C)cc1 | 0.8 | 3.3 |
| COC(CC(N)=O)=NCc1ccc(C)cc1 | COC(CC(=N)O)=NCc1ccc(C)cc1 | 53.2 | 53.5 |
| COC(CC(N)=O)=NCc1ccc(C)cc1 | COC(=CC(=N)O)NCc1ccc(C)cc1 | 83.5 | 87.1 |
| COC(CC(N)=O)=NCc1ccc(C)cc1 | COC(C=C(N)O)=NCc1ccc(C)cc1 | 41.4 | 44.4 |